Conformers of Sc1nc(-c2ccccc2)cs1, calculated (isolated molecules, atoms numbered as in the SMILES, hydrogens last, ±0.1 kcal/mol)

| conformer | shape | ΔE (kcal/mol) |
| --- | --- | --- |
| 1 | H13-S1-C2-N3 2°; N3-C4-C5-C6 -163° | 0.00 |
| 2 | H13-S1-C2-N3 180°; N3-C4-C5-C6 165° | 0.28 |